**Heats of reaction, computed (isolated molecules, 298.15 K, ±0.6 kcal/mol)**

reaction: ΔH (kcal/mol) | ΔG (kcal/mol)
- OB(O)c1nccnn1 + chlorine (ClCl) = OB(O)c1nncc(Cl)n1 + hydrogen chloride (Cl): -38.6 | -37.8
- OB(O)c1nccnn1 + chlorine (ClCl) = OB(O)c1ncc(Cl)nn1 + hydrogen chloride (Cl): -29.0 | -28.6
- OB(O)c1nccnn1 + nitric acid (O[N+](=O)[O-]) = O=[N+]([O-])c1cnc(B(O)O)nn1 + water (O): -29.4 | -28.1
- OB(O)c1nccnn1 + nitric acid (O[N+](=O)[O-]) = O=[N+]([O-])c1cnnc(B(O)O)n1 + water (O): -30.8 | -29.4
- CSCC(C)C + chlorine (ClCl) = CSC(Cl)C(C)C + hydrogen chloride (Cl): -30.3 | -29.6
- CSCC(C)C + chlorine (ClCl) = CSCC(C)(C)Cl + hydrogen chloride (Cl): -33.0 | -31.8
- CSCC(C)C + hydrogen peroxide (OO) = CC(C)CS(C)=O + water (O): -52.8 | -51.3
- CSCC(C)C + methane (C) = isobutane (CC(C)C) + dimethyl sulfide (CSC): 3.2 | 2.3
- CN(C)C1CCC(=O)N1 + chlorine (ClCl) = CN(CCl)C1CCC(=O)N1 + hydrogen chloride (Cl): -33.2 | -33.0
- CN(C)C1CCC(=O)N1 + chlorine (ClCl) = CN(C)C1CC(Cl)C(=O)N1 + hydrogen chloride (Cl): -26.2 | -25.6
- Nc1nc(C=O)n[nH]1 + hydrogen ([H][H]) = Nc1nc(CO)n[nH]1: -19.0 | -11.0
- Nc1nc(C=O)n[nH]1 + hydrogen peroxide (OO) = Nc1nc(C(=O)O)n[nH]1 + water (O): -85.8 | -84.3
- Nc1nc(C=O)n[nH]1 + methylamine (CN) = CN=Cc1n[nH]c(N)n1 + water (O): -6.0 | -4.8
- C=CCOC(=O)OC + methane (C) = propene (C=CC) + dimethyl carbonate (COC(=O)OC): 3.6 | 1.9
- C=CCOC(=O)OC + 1,3-butadiene (C=CC=C) = COC(=O)OCC1CC=CCC1: -41.2 | -26.4
- C=CCOC(=O)OC + hydrogen chloride (Cl) = COC(=O)OCCCCl: -16.5 | -5.6
- C=CCOC(=O)OC + water (O) = COC(=O)OCC(C)O: -14.4 | -3.1
- C#Cc1cc(N)on1 + hydrogen ([H][H]) = C=Cc1cc(N)on1: -44.7 | -35.8
- C#Cc1cc(N)on1 + nitric acid (O[N+](=O)[O-]) = C#Cc1noc(N)c1[N+](=O)[O-] + water (O): -29.3 | -28.0
- C#Cc1cc(N)on1 + chlorine (ClCl) = C#Cc1noc(N)c1Cl + hydrogen chloride (Cl): -25.1 | -24.8